**Electron affinities of radicals, computed (gas phase, 298.15 K, ±3 kJ/mol)**

{"radical": "CCC(O)C([N]N)C1(C)CNc2oncc21", "anion": "CCC(O)C([N-]N)C1(C)CNc2oncc21", "electron_affinity_kj_per_mol": 88}
{"radical": "C[N]C[Si](C)(C)C(NC)(OC)c1noc(F)n1", "anion": "C[N-]C[Si](C)(C)C(NC)(OC)c1noc(F)n1", "electron_affinity_kj_per_mol": 107}
{"radical": "C[N]C(OC)(c1noc(F)n1)[Si](C)(C)CNC", "anion": "C[N-]C(OC)(c1noc(F)n1)[Si](C)(C)CNC", "electron_affinity_kj_per_mol": 149}
{"radical": "[NH]C1CN(C(F)(F)F)CCO1", "anion": "[NH-]C1CN(C(F)(F)F)CCO1", "electron_affinity_kj_per_mol": 163}
{"radical": "CSC=C[CH]C#N", "anion": "CSC=C[CH-]C#N", "electron_affinity_kj_per_mol": 180}
{"radical": "CCC(O)C(NN)C1(C)C[N]c2oncc21", "anion": "CCC(O)C(NN)C1(C)C[N-]c2oncc21", "electron_affinity_kj_per_mol": 218}
{"radical": "Cc1cccc(C(=O)O[CH]S(C)(=O)=O)c1", "anion": "Cc1cccc(C(=O)O[CH-]S(C)(=O)=O)c1", "electron_affinity_kj_per_mol": 225}
{"radical": "[O]c1cc2cccc(C(=O)O)c2[nH]1", "anion": "O=C(O)c1cccc2cc([O-])[nH]c12", "electron_affinity_kj_per_mol": 227}
{"radical": "CN(C(=O)Nc1c[nH]cn1)c1nsnc1[N]C1CCCCCC1", "anion": "CN(C(=O)Nc1c[nH]cn1)c1nsnc1[N-]C1CCCCCC1", "electron_affinity_kj_per_mol": 231}
{"radical": "CCC([O])C(NN)C1(C)CNc2oncc21", "anion": "CCC([O-])C(NN)C1(C)CNc2oncc21", "electron_affinity_kj_per_mol": 239}
{"radical": "[CH2]S(=O)(=O)COC(=O)c1cccc(C)c1", "anion": "[CH2-]S(=O)(=O)COC(=O)c1cccc(C)c1", "electron_affinity_kj_per_mol": 244}
{"radical": "CN(C(=O)NC1=C[N]C=N1)c1nsnc1NC1CCCCCC1", "anion": "CN(C(=O)Nc1c[n-]cn1)c1nsnc1NC1CCCCCC1", "electron_affinity_kj_per_mol": 277}
{"radical": "CN(C(=O)[N]c1c[nH]cn1)c1nsnc1NC1CCCCCC1", "anion": "CN(C(=O)[N-]c1c[nH]cn1)c1nsnc1NC1CCCCCC1", "electron_affinity_kj_per_mol": 291}
{"radical": "O=C(O)c1cccc2c1[N]C(O)=C2", "anion": "O=C(O)c1cccc2cc(O)[n-]c12", "electron_affinity_kj_per_mol": 309}
{"radical": "NCC[N]C(=O)C(N)Br", "anion": "NCC[N-]C(=O)C(N)Br", "electron_affinity_kj_per_mol": 319}
{"radical": "COCNC(=O)[C](C=O)C[N+](=O)[O-]", "anion": "COCNC(=O)[C-](C=O)C[N+](=O)[O-]", "electron_affinity_kj_per_mol": 358}
{"radical": "COC[N]C(=O)C(C=O)C[N+](=O)[O-]", "anion": "COC[N-]C(=O)C(C=O)C[N+](=O)[O-]", "electron_affinity_kj_per_mol": 360}
{"radical": "[O]C(=O)c1cccc2cc(O)[nH]c12", "anion": "O=C([O-])c1cccc2cc(O)[nH]c12", "electron_affinity_kj_per_mol": 375}